**Calculated bond lengths and angles (gas phase, atoms numbered as in the SMILES, hydrogens last)**

**C#COC(=O)[C@]1(C(C)(C)C)C[C@@H](F)[C@](O)(CN)[C@H](C#N)S1**

bond	length (Å)
C1#C2	1.199
C2-O3	1.317
O3-C4	1.381
C4=O5	1.192
C4-C6	1.527
C6-C7	1.585
C7-C8	1.532
C7-C9	1.531
C7-C10	1.533
C6-C11	1.535
C11-C12	1.512
C12-F13	1.397
C12-C14	1.527
C14-O15	1.401
C14-C16	1.542
C16-N17	1.460
C14-C18	1.540
C18-C19	1.465
C19#N20	1.157
C18-S21	1.815
S21-C6	1.827

angle	value (degrees)
C1-C2-O3	176.1
C2-O3-C4	116.0
O3-C4-O5	122.4
O3-C4-C6	112.2
O5-C4-C6	125.4
C4-C6-C7	108.6
C4-C6-C11	108.0
C4-C6-S21	112.1
C7-C6-C11	111.2
C7-C6-S21	107.4
C11-C6-S21	109.6
C6-C7-C8	109.5
C6-C7-C9	110.2
C6-C7-C10	112.2

**CC(=O)OC[C@H](C#N)C(C)C**

bond	length (Å)
C1-C2	1.497
C2=O3	1.204
C2-O4	1.350
O4-C5	1.429
C5-C6	1.526
C6-C7	1.468
C7#N8	1.156
C6-C9	1.541
C9-C10	1.523
C9-C11	1.524

angle	value (degrees)
C1-C2-O3	125.9
C1-C2-O4	110.8
O3-C2-O4	123.2
C2-O4-C5	115.4
O4-C5-C6	111.4
C5-C6-C7	110.1
C5-C6-C9	112.2
C7-C6-C9	111.1
C6-C7-N8	178.5
C6-C9-C10	110.4
C6-C9-C11	112.4
C10-C9-C11	110.8

**CO[C@]12CCCC[C@H]1C[C@H](NC[C@@H]1CCSC1)CC2**

bond	length (Å)
C1-O2	1.410
O2-C3	1.436
C3-C4	1.530
C4-C5	1.526
C5-C6	1.522
C6-C7	1.523
C7-C8	1.530
C8-C9	1.531
C9-C10	1.531
C10-N11	1.461
N11-C12	1.455
C12-C13	1.519
C13-C14	1.523
C14-C15	1.521
C15-S16	1.826
S16-C17	1.823
C10-C18	1.522
C18-C19	1.524
C8-C3	1.535
C17-C13	1.526
C19-C3	1.530

angle	value (degrees)
C1-O2-C3	116.6
O2-C3-C4	110.0
O2-C3-C8	103.3
O2-C3-C19	110.4
C4-C3-C8	110.5
C4-C3-C19	111.9
C8-C3-C19	110.3
C3-C4-C5	113.4
C4-C5-C6	110.9
C5-C6-C7	110.5
C6-C7-C8	111.6
C7-C8-C9	112.2
C7-C8-C3	112.3
C9-C8-C3	110.9

**CO[C@]12CCCC[C@H]1C[C@@H](NC[C@H]1CCSC1)CC2**

bond	length (Å)
C1-O2	1.409
O2-C3	1.438
C3-C4	1.530
C4-C5	1.525
C5-C6	1.522
C6-C7	1.522
C7-C8	1.530
C8-C9	1.534
C9-C10	1.530
C10-N11	1.465
N11-C12	1.454
C12-C13	1.526
C13-C14	1.527
C14-C15	1.524
C15-S16	1.825
S16-C17	1.827
C10-C18	1.529
C18-C19	1.523
C8-C3	1.536
C17-C13	1.527
C19-C3	1.530

angle	value (degrees)
C1-O2-C3	116.6
O2-C3-C4	109.7
O2-C3-C8	103.2
O2-C3-C19	110.5
C4-C3-C8	110.9
C4-C3-C19	112.1
C8-C3-C19	110.0
C3-C4-C5	113.6
C4-C5-C6	110.7
C5-C6-C7	110.1
C6-C7-C8	111.8
C7-C8-C9	113.4
C7-C8-C3	112.4
C9-C8-C3	110.7

**CO[C@]12CCCC[C@H]1C[C@@H](NC[C@@H]1CCSC1)CC2**

bond	length (Å)
C1-O2	1.409
O2-C3	1.437
C3-C4	1.531
C4-C5	1.521
C5-C6	1.523
C6-C7	1.523
C7-C8	1.530
C8-C9	1.525
C9-C10	1.535
C10-N11	1.462
N11-C12	1.456
C12-C13	1.518
C13-C14	1.524
C14-C15	1.522
C15-S16	1.826
S16-C17	1.823
C10-C18	1.535
C18-C19	1.520
C8-C3	1.538
C17-C13	1.525
C19-C3	1.541

angle	value (degrees)
C1-O2-C3	116.7
O2-C3-C4	111.8
O2-C3-C8	103.1
O2-C3-C19	110.8
C4-C3-C8	111.5
C4-C3-C19	109.4
C8-C3-C19	110.0
C3-C4-C5	113.4
C4-C5-C6	109.3
C5-C6-C7	109.7
C6-C7-C8	113.7
C7-C8-C9	114.7
C7-C8-C3	112.7
C9-C8-C3	109.2

**CN(C)/C=C/c1cccc(-c2ccccc2)c1**

bond	length (Å)
C1-N2	1.450
N2-C3	1.444
N2-C4	1.380
C4=C5	1.347
C5-C6	1.464
C6:C7	1.399
C7:C8	1.388
C8:C9	1.389
C9:C10	1.398
C10-C11	1.480
C11:C12	1.398
C12:C13	1.389
C13:C14	1.391
C14:C15	1.391
C15:C16	1.390
C10:C17	1.394
C17:C6	1.399
C16:C11	1.397

angle	value (degrees)
C1-N2-C3	114.3
C1-N2-C4	115.6
C3-N2-C4	117.0
N2-C4-C5	126.8
C4-C5-C6	123.7
C5-C6-C7	119.3
C5-C6-C17	122.7
C7-C6-C17	118.0
C6-C7-C8	120.8
C7-C8-C9	120.5
C8-C9-C10	120.0
C9-C10-C11	120.7
C9-C10-C17	119.0
C11-C10-C17	120.3